**Conformers (calculated, gas phase, atoms numbered as in the SMILES, hydrogens last, ±0.4 kJ/mol)**

COc1ccc(CC=C=CC2CCC2)cc1

{"conformer": "1", "shape": "C1-O2-C3-C4 -178°; C5-C6-C7-C8 84°; C6-C7-C8-C9 -11°; C9-C10-C11-C12 0°", "relative_energy_kj_per_mol": 0.00}
{"conformer": "2", "shape": "C1-O2-C3-C4 2°; C5-C6-C7-C8 -92°; C6-C7-C8-C9 9°; C9-C10-C11-C12 120°", "relative_energy_kj_per_mol": 4.38}
{"conformer": "3", "shape": "C1-O2-C3-C4 178°; C5-C6-C7-C8 -82°; C6-C7-C8-C9 -8°; C9-C10-C11-C12 133°", "relative_energy_kj_per_mol": 4.41}
{"conformer": "4", "shape": "C1-O2-C3-C4 1°; C5-C6-C7-C8 -98°; C6-C7-C8-C9 -118°; C9-C10-C11-C12 -108°", "relative_energy_kj_per_mol": 6.87}
{"conformer": "5", "shape": "C1-O2-C3-C4 1°; C5-C6-C7-C8 -119°; C6-C7-C8-C9 -116°; C9-C10-C11-C12 -125°", "relative_energy_kj_per_mol": 6.99}

COc1ccc(CC=C=CCCO)cc1

{"conformer": "1", "shape": "C1-O2-C3-C4 -1°; C5-C6-C7-C8 -88°; C6-C7-C8-C9 8°; C9-C10-C11-C12 9°; C10-C11-C12-O13 -67°", "relative_energy_kj_per_mol": 0.00}
{"conformer": "2", "shape": "C1-O2-C3-C4 180°; C5-C6-C7-C8 -129°; C6-C7-C8-C9 -124°; C9-C10-C11-C12 -7°; C10-C11-C12-O13 69°", "relative_energy_kj_per_mol": 0.18}
{"conformer": "3", "shape": "C1-O2-C3-C4 -179°; C5-C6-C7-C8 67°; C6-C7-C8-C9 -119°; C9-C10-C11-C12 1°; C10-C11-C12-O13 -67°", "relative_energy_kj_per_mol": 2.76}
{"conformer": "4", "shape": "C1-O2-C3-C4 0°; C5-C6-C7-C8 -117°; C6-C7-C8-C9 -116°; C9-C10-C11-C12 108°; C10-C11-C12-O13 -64°", "relative_energy_kj_per_mol": 3.13}
{"conformer": "5", "shape": "C1-O2-C3-C4 -180°; C5-C6-C7-C8 60°; C6-C7-C8-C9 -123°; C9-C10-C11-C12 -106°; C10-C11-C12-O13 -60°", "relative_energy_kj_per_mol": 8.28}

COc1ccc(CC=C=CF)cc1

{"conformer": "1", "shape": "C1-O2-C3-C4 0°; C5-C6-C7-C8 -115°; C6-C7-C8-C9 -116°", "relative_energy_kj_per_mol": 0.00}
{"conformer": "2", "shape": "C1-O2-C3-C4 0°; C5-C6-C7-C8 -113°; C6-C7-C8-C9 -120°", "relative_energy_kj_per_mol": 0.36}
{"conformer": "3", "shape": "C1-O2-C3-C4 1°; C5-C6-C7-C8 -105°; C6-C7-C8-C9 -116°", "relative_energy_kj_per_mol": 0.49}
{"conformer": "4", "shape": "C1-O2-C3-C4 180°; C5-C6-C7-C8 -94°; C6-C7-C8-C9 -120°", "relative_energy_kj_per_mol": 1.03}
{"conformer": "5", "shape": "C1-O2-C3-C4 -180°; C5-C6-C7-C8 -88°; C6-C7-C8-C9 -121°", "relative_energy_kj_per_mol": 1.16}

CP(C)C=C=CCCC#N

{"conformer": "1", "shape": "C1-P2-C4-C5 -117°; C5-C6-C7-C8 1°; C6-C7-C8-C9 -180°", "relative_energy_kj_per_mol": 0.00}
{"conformer": "2", "shape": "C1-P2-C4-C5 -114°; C5-C6-C7-C8 3°; C6-C7-C8-C9 66°", "relative_energy_kj_per_mol": 0.21}
{"conformer": "3", "shape": "C1-P2-C4-C5 115°; C5-C6-C7-C8 126°; C6-C7-C8-C9 -66°", "relative_energy_kj_per_mol": 0.58}
{"conformer": "4", "shape": "C1-P2-C4-C5 -88°; C5-C6-C7-C8 -110°; C6-C7-C8-C9 70°", "relative_energy_kj_per_mol": 0.72}
{"conformer": "5", "shape": "C1-P2-C4-C5 11°; C5-C6-C7-C8 117°; C6-C7-C8-C9 61°", "relative_energy_kj_per_mol": 1.47}